# Electron affinities of radicals (computed, gas phase, 298.15 K, from a machine-learned potential, ±2 kJ/mol)

| radical | anion | electron affinity (kJ/mol) |
| --- | --- | --- |
| [O]C1CCCC(O[N+](=O)[O-])C1 | O=[N+]([O-])OC1CCCC([O-])C1 | 244.5 |